Isomers of C8H6N4O2 (computed, isolated molecules, 298.15 K, from a machine-learned potential, ±0.6 kcal/mol)

isomer	enthalpy above the lowest of these (kcal/mol)
O=C(Nc1ccnnc1)c1cocn1	0.0
O=C(Oc1ccccc1)n1ncnn1	9.9
O=C(Nc1conn1)c1ccncc1	12.8
C=Cc1c([N+](=O)[O-])[nH]c2cncnc12	51.5